Calculated bond lengths and angles (isolated molecules, atoms numbered as in the SMILES, hydrogens last):

O=C(C[C@@H]1CCc2onnc2C1)[C@@H]1O[C@@H]1C(=O)O

bond	length (Å)
O1=C2	1.210
C2-C3	1.503
C3-C4	1.537
C4-C5	1.535
C5-C6	1.534
C6-C7	1.482
C7:O8	1.329
O8:N9	1.448
N9:N10	1.254
N10:C11	1.376
C11-C12	1.487
C2-C13	1.509
C13-O14	1.417
O14-C15	1.420
C15-C16	1.503
C16=O17	1.201
C16-O18	1.330
C12-C4	1.535
C15-C13	1.479
C11:C7	1.352

angle	value (degrees)
O1-C2-C3	123.8
O1-C2-C13	120.3
C3-C2-C13	115.7
C2-C3-C4	110.7
C3-C4-C5	111.3
C3-C4-C12	109.7
C5-C4-C12	111.2
C4-C5-C6	112.2
C5-C6-C7	107.4
C6-C7-O8	124.5
C6-C7-C11	126.3
O8-C7-C11	109.2
C7-O8-N9	105.5
O8-N9-N10	108.0

O=C(O[C@H](F)C[N+](=O)[O-])c1noc(Br)n1

bond	length (Å)
O1=C2	1.192
C2-O3	1.356
O3-C4	1.401
C4-F5	1.365
C4-C6	1.508
C6-N7	1.492
N7=O8	1.216
N7-O9	1.222
C2-C10	1.487
C10:N11	1.307
N11:O12	1.393
O12:C13	1.339
C13-Br14	1.839
C13:N15	1.289
N15:C10	1.372

angle	value (degrees)
O1-C2-O3	125.5
O1-C2-C10	124.2
O3-C2-C10	110.3
C2-O3-C4	115.6
O3-C4-F5	108.7
O3-C4-C6	107.0
F5-C4-C6	107.2
C4-C6-N7	111.0
C6-N7-O8	116.7
C6-N7-O9	117.4
O8-N7-O9	125.9
C2-C10-N11	122.4
C2-C10-N15	122.0
N11-C10-N15	115.6